Acidities, computed (gas phase, 298.15 K, machine-learned potential, ±1.9 kJ/mol)

**COCNCC1CC1**

| ion formed | atom | deprotonation enthalpy (kJ/mol) |
| --- | --- | --- |
| COC[N-]CC1CC1 | N | 1589 |

**CCCC=CC(=O)O**

| ion formed | atom | deprotonation enthalpy (kJ/mol) |
| --- | --- | --- |
| CCCC=CC(=O)[O-] | O | 1445 |